Computed conformers of C#CC/C=C\OCC1CCC1 (gas phase, atoms numbered as in the SMILES, hydrogens last, ±0.1 kcal/mol):

conformer	shape	ΔE (kcal/mol)
1	C2-C3-C4-C5 -131°; C4-C5-O6-C7 165°; C5-O6-C7-C8 177°; O6-C7-C8-C9 53°	0.00
2	C2-C3-C4-C5 -127°; C4-C5-O6-C7 176°; C5-O6-C7-C8 -179°; O6-C7-C8-C9 54°	0.03
3	C2-C3-C4-C5 -126°; C4-C5-O6-C7 154°; C5-O6-C7-C8 -78°; O6-C7-C8-C9 75°	0.20
4	C2-C3-C4-C5 -125°; C4-C5-O6-C7 -178°; C5-O6-C7-C8 -179°; O6-C7-C8-C9 -69°	0.26